Calculated bond strengths (gas phase, 298.15 K, from a machine-learned potential, ±0.02 eV)

**CN(CC#N)C(=O)CCO**

| bond | radicals formed | bond dissociation enthalpy (eV) |
| --- | --- | --- |
| C-N | C[N]C(=O)CCO + [CH2]C#N | 3.483 |
| C-H | CN([CH]C#N)C(=O)CCO + hydrogen atom ([H]) | 3.658 |
| C-C | [CH2]C(=O)N(C)CC#N + [CH2]O | 3.749 |
| C-C | CN([C]=O)CC#N + [CH2]CO | 3.898 |
| C-N | methyl radical ([CH3]) + N#CC[N]C(=O)CCO | 3.992 |
| C-N | C[N]CC#N + O=[C]CCO | 4.018 |
| C-H | [CH2]N(CC#N)C(=O)CCO + hydrogen atom ([H]) | 4.072 |
| C-H | CN(CC#N)C(=O)C[CH]O + hydrogen atom ([H]) | 4.127 |
| C-O | [CH2]CC(=O)N(C)CC#N + hydroxyl radical ([OH]) | 4.209 |
| C-H | CN(CC#N)C(=O)[CH]CO + hydrogen atom ([H]) | 4.211 |
| O-H | CN(CC#N)C(=O)CC[O] + hydrogen atom ([H]) | 4.675 |
| C-C | [CH2]N(C)C(=O)CCO + [C]#N | 4.729 |

**CN(CC#N)C(=O)CCl**

| bond | radicals formed | bond dissociation enthalpy (eV) |
| --- | --- | --- |
| C-Cl | [CH2]C(=O)N(C)CC#N + chlorine atom ([Cl]) | 3.375 |
| C-N | C[N]C(=O)CCl + [CH2]C#N | 3.442 |
| C-C | CN([C]=O)CC#N + [CH2]Cl | 3.552 |
| C-H | CN([CH]C#N)C(=O)CCl + hydrogen atom ([H]) | 3.674 |
| C-N | C[N]CC#N + O=[C]CCl | 3.915 |
| C-N | methyl radical ([CH3]) + N#CC[N]C(=O)CCl | 3.958 |
| C-H | CN(CC#N)C(=O)[CH]Cl + hydrogen atom ([H]) | 4.056 |
| C-H | [CH2]N(CC#N)C(=O)CCl + hydrogen atom ([H]) | 4.097 |
| C-C | [CH2]N(C)C(=O)CCl + [C]#N | 4.748 |

**CN(CC#N)C(=O)CF**

| bond | radicals formed | bond dissociation enthalpy (eV) |
| --- | --- | --- |
| C-N | C[N]C(=O)CF + [CH2]C#N | 3.462 |
| C-C | CN([C]=O)CC#N + [CH2]F | 3.666 |
| C-H | CN([CH]C#N)C(=O)CF + hydrogen atom ([H]) | 3.677 |
| C-N | C[N]CC#N + O=[C]CF | 3.939 |
| C-N | methyl radical ([CH3]) + N#CC[N]C(=O)CF | 3.973 |
| C-H | [CH2]N(CC#N)C(=O)CF + hydrogen atom ([H]) | 4.116 |
| C-H | CN(CC#N)C(=O)[CH]F + hydrogen atom ([H]) | 4.116 |
| C-F | [CH2]C(=O)N(C)CC#N + fluorine atom ([F]) | 4.565 |
| C-C | [CH2]N(C)C(=O)CF + [C]#N | 4.764 |

**CN(CC#N)C(=O)CN**

| bond | radicals formed | bond dissociation enthalpy (eV) |
| --- | --- | --- |
| C-N | C[N]C(=O)CN + [CH2]C#N | 3.451 |
| C-C | CN([C]=O)CC#N + [CH2]N | 3.474 |
| C-H | CN(CC#N)C(=O)[CH]N + hydrogen atom ([H]) | 3.481 |
| C-N | [CH2]C(=O)N(C)CC#N + amino radical ([NH2]) | 3.605 |
| C-H | CN([CH]C#N)C(=O)CN + hydrogen atom ([H]) | 3.717 |
| C-N | C[N]CC#N + NC[C]=O | 3.925 |
| C-N | methyl radical ([CH3]) + N#CC[N]C(=O)CN | 3.943 |
| C-H | [CH2]N(CC#N)C(=O)CN + hydrogen atom ([H]) | 4.113 |
| N-H | CN(CC#N)C(=O)C[NH] + hydrogen atom ([H]) | 4.355 |
| C-C | [CH2]N(C)C(=O)CN + [C]#N | 4.742 |